Bond lengths and angles (computed, isolated molecules, atoms numbered as in the SMILES, hydrogens last)

**C=Cc1ccncc1**

bond: length (Å)
C1=C2: 1.336
C2-C3: 1.468
C3:C4: 1.394
C4:C5: 1.390
C5:N6: 1.333
N6:C7: 1.338
C7:C8: 1.386
C8:C3: 1.397

angle: value (degrees)
C1-C2-C3: 126.0
C2-C3-C4: 119.6
C2-C3-C8: 123.7
C4-C3-C8: 116.7
C3-C4-C5: 119.7
C4-C5-N6: 123.8
C5-N6-C7: 116.4
N6-C7-C8: 124.2
C7-C8-C3: 119.3

**CC#C/C=C\C(C)=O**

bond: length (Å)
C1-C2: 1.458
C2#C3: 1.209
C3-C4: 1.422
C4=C5: 1.347
C5-C6: 1.482
C6-C7: 1.504
C6=O8: 1.218

angle: value (degrees)
C1-C2-C3: 178.2
C2-C3-C4: 175.9
C3-C4-C5: 128.1
C4-C5-C6: 128.9
C5-C6-C7: 120.9
C5-C6-O8: 118.0
C7-C6-O8: 121.1